# Bonds broken and formed (computed, gas phase, 298.15 K, bond dissociation enthalpies in kcal/mol, ±0.6 kcal/mol)

CC(C)(C)c1ccc2c(Cl)c[nH]c2c1 + bromine (BrBr) -> CC(C)(C)Br + Clc1c[nH]c2cc(Br)ccc12; broken C-C in CC(C)(C)c1ccc2c(Cl)c[nH]c2c1 98.6, Br-Br in bromine (BrBr) 46.0; formed C-Br in CC(C)(C)Br 71.1, C-Br in Clc1c[nH]c2cc(Br)ccc12 82.3; ΔH 144.6 - 153.4 = -8.8 kcal/mol

CS(=O)(=O)COC(=O)C(N)S(C)(=O)=O + hydrogen peroxide (OO) -> CS(=O)(=O)O + CS(=O)(=O)COC(=O)C(N)O; broken S-C in CS(=O)(=O)COC(=O)C(N)S(C)(=O)=O 51.6, O-O in hydrogen peroxide (OO) 50.1; formed S-O in CS(=O)(=O)O 90.4, C-O in CS(=O)(=O)COC(=O)C(N)O 79.1; ΔH 101.7 - 169.5 = -67.8 kcal/mol